**Conformers, computed (isolated molecules, atoms numbered as in the SMILES, hydrogens last, from a machine-learned potential, ±0.4 kJ/mol)**

C[C@@H]1C[C@]2(C(N)=O)CCC[C@@H]2C[C@@H]1N(C)C

conformer  shape                                                                                                                                                         ΔE (kJ/mol)
1          C3-C4-C5-N6 -29°; C4-C5-N6-H23 -3°; C12-C13-N14-C15 171°                                                                                                      0.0
2          C3-C4-C5-N6 -63°; C4-C5-N6-H23 180°; C12-C13-N14-C15 178°; C1 on C2 axial; C5 on C4 equatorial; C8 on C4 axial; C10 on C11 equatorial; N14 on C13 equatorial  3.0
3          C3-C4-C5-N6 -73°; C4-C5-N6-H23 -15°; C12-C13-N14-C15 47°                                                                                                      3.4
4          C3-C4-C5-N6 170°; C4-C5-N6-H23 10°; C12-C13-N14-C15 171°                                                                                                      5.2
5          C3-C4-C5-N6 -72°; C4-C5-N6-H23 171°; C12-C13-N14-C15 -56°                                                                                                     7.8

C[C@@H]1C[C@@]2([C@H](O)Cl)CC[C@@H]2NC[C@@H]1N(C)C(F)(F)F

conformer  shape                                                                                                              ΔE (kJ/mol)
1          C3-C4-C5-O6 -174°; C4-C5-O6-H27 -177°; C12-C13-N14-C15 -30°; C13-N14-C16-F17 175°                                  0.0
2          C3-C4-C5-O6 176°; C4-C5-O6-H27 174°; C12-C13-N14-C15 -31°; C13-N14-C16-F17 -64°                                    4.4
3          C3-C4-C5-O6 -165°; C4-C5-O6-H27 58°; C12-C13-N14-C15 129°; C13-N14-C16-F17 -164°; hydrogen bond O6-H···N11 2.04 Å  7.9
4          C3-C4-C5-O6 179°; C4-C5-O6-H27 175°; C12-C13-N14-C15 -53°; C13-N14-C16-F17 82°                                     9.0
5          C3-C4-C5-O6 -160°; C4-C5-O6-H27 54°; C12-C13-N14-C15 -51°; C13-N14-C16-F17 173°; hydrogen bond O6-H···N11 2.02 Å   13.5

C[C@@H]1C[C@@]2([C@H](O)Cl)CC[C@H]2NC[C@H]1N(C)C(F)(F)F

conformer  shape                                                                              ΔE (kJ/mol)
1          C3-C4-C5-O6 -68°; C4-C5-O6-H27 -32°; C12-C13-N14-C15 -85°; C13-N14-C16-F17 160°    0.0
2          C3-C4-C5-O6 -176°; C4-C5-O6-H27 -178°; C12-C13-N14-C15 -85°; C13-N14-C16-F17 161°  2.5
3          C3-C4-C5-O6 58°; C4-C5-O6-H27 -62°; C12-C13-N14-C15 55°; C13-N14-C16-F17 72°       5.6
4          C3-C4-C5-O6 -173°; C4-C5-O6-H27 -178°; C12-C13-N14-C15 -88°; C13-N14-C16-F17 41°   8.3
5          C3-C4-C5-O6 64°; C4-C5-O6-H27 -60°; C12-C13-N14-C15 -89°; C13-N14-C16-F17 -80°     9.9

C[C@@H]1C[C@]2([C@@H](O)Cl)CC[C@@H]2NC[C@H]1N(C)C(F)(F)F

conformer  shape                                                                             ΔE (kJ/mol)
1          C3-C4-C5-O6 -179°; C4-C5-O6-H27 -176°; C12-C13-N14-C15 -89°; C13-N14-C16-F17 40°  0.0
2          C3-C4-C5-O6 -180°; C4-C5-O6-H27 62°; C12-C13-N14-C15 52°; C13-N14-C16-F17 70°     2.0
3          C3-C4-C5-O6 68°; C4-C5-O6-H27 177°; C12-C13-N14-C15 47°; C13-N14-C16-F17 66°      3.6
4          C3-C4-C5-O6 177°; C4-C5-O6-H27 -177°; C12-C13-N14-C15 -81°; C13-N14-C16-F17 50°   10.4